Calculated electron affinities of radicals (gas phase, 298.15 K, from a machine-learned potential, ±0.5 kcal/mol)

radical	anion	electron affinity (kcal/mol)
[CH2]S(=O)(=O)C=COC	[CH2-]S(=O)(=O)C=COC	50.6
[C]#Cc1cnccc1C	[C-]#Cc1cnccc1C	78.6